Computed bonds broken and formed (isolated molecules, 298.15 K, bond dissociation enthalpies in kJ/mol, machine-learned potential, ±2 kJ/mol)

C#Cc1ccc2ccc(Cl)cc2n1 + N → C#CN + Clc1ccc2cccnc2c1
Broken: C-C in C#Cc1ccc2ccc(Cl)cc2n1 552.8, N-H in N 448.6
Formed: C-N in C#CN 505.5, C-H in Clc1ccc2cccnc2c1 444.9
ΔH = 1001.4 - 950.4 = 51.0 kJ/mol